# Isomers (calculated, isolated molecules, 298.15 K)

## C7H10FNO (±1.9 kJ/mol)

isomer,enthalpy above the lowest of these (kJ/mol)
CC(=O)N/C=C(\F)C1CC1,0.0
CC(=O)N[C@@H]1C[C@H]1/C=C\F,25.5

## C5H8ClNOS (±0.8 kJ/mol)

isomer,enthalpy above the lowest of these (kJ/mol)
O/N=C/[C@@]1(Cl)CCCS1,0.0
O/N=C\[C@@]1(Cl)CCCS1,11.4

## C7H15NOSi (±1.9 kJ/mol)

isomer,enthalpy above the lowest of these (kJ/mol)
CC(=O)[C@@H]1C[N@]1[Si](C)(C)C,0.0
CC(C)(C)[C@@H]1NC(=O)[C@H]1[SiH3],72.1
CC(=O)NC[SiH2]C1CCC1,98.1
C=C(C)CN(C)C(=O)C[SiH3],101.4
C=CC/C(=N\O)[Si](C)(C)C,159.8

## C10H19BO2 (±1 kJ/mol)

isomer,enthalpy above the lowest of these (kJ/mol)
COB(O)[C@@H]1CCC[C@H]2CC[C@H]2C1,0.0
COB(O)[C@@H]1CCC[C@@H]2CC[C@@H]2C1,0.9
COB(O)[C@@H]1CCC[C@@H]2CC[C@H]2C1,3.7
COB(O)[C@@H]1CCC[C@H]2CC[C@@H]2C1,6.4